Vibrations (computed, isolated molecules, harmonic)

CSc1cscc1CO, C6H8OS2:

Vibrational wavenumbers, cm⁻¹: 58, 93, 123, 145, 162, 218, 288, 338, 370, 453, 480, 494, 602, 691, 716, 730, 765, 819, 870, 876, 974, 982, 994, 1032, 1080, 1175, 1190, 1224, 1353, 1373, 1405, 1429, 1456, 1473, 1488, 1509, 1568, 3009, 3052, 3109, 3149, 3151, 3240, 3252, 3766
Zero-point energy: 81.1 kcal/mol
Entropy at 298.15 K (vibrations below 60 cm^-1 counted as 60): 411.2 J/(mol K)
Rotational constants (GHz): 1.615, 0.973, 0.692

CSc1cscc1Cl, C5H5ClS2:

Vibrational wavenumbers, cm⁻¹: 73, 126, 155, 186, 201, 299, 326, 453, 463, 483, 649, 686, 725, 729, 812, 872, 880, 978, 979, 1001, 1146, 1179, 1352, 1359, 1439, 1474, 1492, 1530, 3052, 3150, 3153, 3254, 3262
Zero-point energy: 54.2 kcal/mol
Entropy at 298.15 K (vibrations below 60 cm^-1 counted as 60): 386.8 J/(mol K)
Rotational constants (GHz): 1.663, 1.035, 0.692

CSc1cscc1F, C5H5FS2:

Vibrational wavenumbers, cm⁻¹: 62, 125, 164, 211, 248, 314, 377, 480, 504, 566, 645, 721, 730, 743, 806, 865, 890, 980, 998, 1066, 1172, 1206, 1355, 1413, 1466, 1477, 1495, 1585, 3055, 3150, 3158, 3257, 3269
Zero-point energy: 55.1 kcal/mol
Entropy at 298.15 K (vibrations below 60 cm^-1 counted as 60): 377.9 J/(mol K)
Rotational constants (GHz): 2.678, 1.061, 0.824

CSc1cscc1N(C)C, C7H11NS2:

Vibrational wavenumbers, cm⁻¹: 56, 83, 131, 149, 162, 200, 237, 272, 287, 311, 357, 396, 406, 498, 534, 561, 666, 710, 728, 745, 806, 880, 893, 944, 982, 996, 1057, 1076, 1125, 1172, 1182, 1186, 1241, 1313, 1348, 1391, 1443, 1456, 1468, 1475, 1493, 1499, 1507, 1511, 1522, 1567, 2960, 2973, 3048, 3084, 3088, 3132, 3145, 3152, 3153, 3253, 3259
Zero-point energy: 106.2 kcal/mol
Entropy at 298.15 K (vibrations below 60 cm^-1 counted as 60): 435.7 J/(mol K)
Rotational constants (GHz): 1.143, 0.950, 0.594

CSc1cscc1OC(C)=O, C7H8O2S2:

Vibrational wavenumbers, cm⁻¹: 61, 74, 91, 97, 114, 142, 168, 227, 248, 316, 342, 402, 484, 496, 554, 591, 644, 684, 720, 725, 784, 812, 870, 882, 923, 986, 1001, 1021, 1066, 1071, 1175, 1200, 1251, 1353, 1397, 1408, 1457, 1472, 1480, 1487, 1496, 1573, 1822, 3052, 3067, 3144, 3145, 3163, 3185, 3252, 3264
Zero-point energy: 86.4 kcal/mol
Entropy at 298.15 K (vibrations below 60 cm^-1 counted as 60): 456.0 J/(mol K)
Rotational constants (GHz): 1.153, 0.721, 0.511

CSc1cscc1S(C)(=O)=O, C6H8O2S3:

Vibrational wavenumbers, cm⁻¹: 63, 91, 122, 141, 155, 169, 212, 244, 261, 270, 327, 360, 403, 465, 487, 527, 551, 667, 680, 721, 759, 786, 844, 872, 884, 966, 982, 987, 1002, 1012, 1136, 1174, 1188, 1348, 1350, 1363, 1374, 1438, 1456, 1469, 1473, 1498, 1520, 3055, 3057, 3149, 3164, 3175, 3177, 3250, 3258
Zero-point energy: 84.5 kcal/mol
Entropy at 298.15 K (vibrations below 60 cm^-1 counted as 60): 451.2 J/(mol K)
Rotational constants (GHz): 0.891, 0.743, 0.473